## Computed enthalpies of homolysis (isolated molecules, 298.15 K, ±0.5 kcal/mol)

### CC(C)(C)C1CN=NN1

| bond | radicals formed | enthalpy of homolysis (kcal/mol) |
| --- | --- | --- |
| C-C | [CH3] + C[C](C)C1CN=NN1 | 86.9 |
| C-C | C[C](C)C + [CH]1CN=NN1 | 78.7 |
| C-H | [CH2]C(C)(C)C1CN=NN1 + [H] | 102.1 |
| C-H | CC(C)(C)[C]1CN=NN1 + [H] | 90.7 |
| C-H | CC(C)(C)C1[CH]N=NN1 + [H] | 82.1 |
| N-H | CC(C)(C)C1CN=N[N]1 + [H] | 92.4 |

### COC(CC#N)(Cc1cccs1)OC

| bond | radicals formed | enthalpy of homolysis (kcal/mol) |
| --- | --- | --- |
| C-O | [CH3] + COC([O])(CC#N)Cc1cccs1 | 83.7 |
| C-O | C[O] + CO[C](CC#N)Cc1cccs1 | 89.8 |
| C-C | CO[C](Cc1cccs1)OC + [CH2]C#N | 82.1 |
| C-C | [CH2]C(Cc1cccs1)(OC)OC + [C]#N | 122.3 |
| C-C | CO[C](CC#N)OC + [CH2]c1cccs1 | 74.9 |
| C-C | [CH2]C(CC#N)(OC)OC + [c]1cccs1 | 110.2 |
| C-H | [CH2]OC(CC#N)(Cc1cccs1)OC + [H] | 97.0 |
| C-H | COC([CH]C#N)(Cc1cccs1)OC + [H] | 96.0 |
| C-H | COC([CH]c1cccs1)(CC#N)OC + [H] | 88.7 |
| C-H | COC(CC#N)(Cc1[c]ccs1)OC + [H] | 115.3 |
| C-H | COC(CC#N)(Cc1c[c]cs1)OC + [H] | 115.5 |
| C-H | COC(CC#N)(Cc1cc[c]s1)OC + [H] | 117.1 |

### C=CC=CC=COC(F)(F)F

| bond | radicals formed | enthalpy of homolysis (kcal/mol) |
| --- | --- | --- |
| C-C | [CH]=C + [CH]=CC=COC(F)(F)F | 117.8 |
| C-C | [CH]=CC=C + [CH]=COC(F)(F)F | 121.4 |
| C-O | [CH]=CC=CC=C + [O]C(F)(F)F | 110.5 |
| C-O | C=CC=CC=C[O] + F[C](F)F | 67.1 |
| C-F | C=CC=CC=CO[C](F)F + [F] | 128.2 |
| C-H | [CH]=CC=CC=COC(F)(F)F + [H] | 112.4 |
| C-H | C=[C]C=CC=COC(F)(F)F + [H] | 96.0 |
| C-H | C=C[C]=CC=COC(F)(F)F + [H] | 104.0 |
| C-H | C=CC=[C]C=COC(F)(F)F + [H] | 104.1 |
| C-H | C=CC=C[C]=COC(F)(F)F + [H] | 100.9 |
| C-H | C=CC=CC=[C]OC(F)(F)F + [H] | 113.1 |